Vibrations (calculated, isolated molecules, harmonic):

COC(=O)[C@](O)(C1CCCCC1)[C@H]1CC[C@@H]2c3csnc3CS[C@@H]12, C18H25NO3S2

Vibrational wavenumbers, cm⁻¹: 24, 39, 55, 70, 86, 101, 117, 119, 133, 148, 166, 167, 206, 214, 216, 233, 246, 271, 291, 312, 335, 343, 353, 372, 392, 406, 419, 422, 448, 464, 472, 490, 506, 526, 608, 623, 647, 664, 692, 727, 756, 764, 785, 792, 798, 821, 834, 840, 864, 871, 878, 880, 888, 896, 913, 930, 938, 962, 990, 1005, 1019, 1035, 1048, 1056, 1066, 1079, 1088, 1117, 1128, 1141, 1149, 1167, 1176, 1180, 1181, 1183, 1202, 1205, 1216, 1223, 1257, 1265, 1277, 1289, 1297, 1303, 1314, 1316, 1320, 1339, 1343, 1350, 1362, 1364, 1374, 1376, 1388, 1391, 1393, 1395, 1399, 1446, 1449, 1461, 1480, 1487, 1490, 1491, 1495, 1499, 1501, 1504, 1507, 1514, 1570, 1770, 3002, 3014, 3015, 3024, 3034, 3042, 3043, 3046, 3046, 3059, 3063, 3069, 3071, 3083, 3086, 3092, 3096, 3100, 3105, 3122, 3124, 3149, 3180, 3236, 3733
Zero-point energy: 11.258 eV
Entropy at 298.15 K (vibrations below 60 cm^-1 counted as 60): 645.2 J/(mol K)
Rotational constants (GHz): 0.528, 0.119, 0.107

ON[C@H]1CCC[C@H]1O, C5H11NO2

Vibrational wavenumbers, cm⁻¹: 57, 146, 193, 244, 300, 322, 413, 441, 513, 563, 590, 665, 799, 851, 905, 909, 921, 956, 1008, 1035, 1063, 1069, 1136, 1172, 1208, 1236, 1244, 1288, 1306, 1317, 1329, 1341, 1354, 1378, 1388, 1432, 1490, 1497, 1512, 1515, 3032, 3045, 3050, 3064, 3067, 3108, 3118, 3123, 3468, 3801, 3846
Zero-point energy: 4.577 eV
Entropy at 298.15 K (vibrations below 60 cm^-1 counted as 60): 366.5 J/(mol K)
Rotational constants (GHz): 3.449, 1.690, 1.292